Computed enthalpies of isomers (gas phase, 298.15 K, ±0.3 kcal/mol):

C16H20O

| isomer | ΔH relative to the lowest isomer listed (kcal/mol) |
| --- | --- |
| C=C(CO/C=C\Cc1ccccc1)C1CCC1 | 0.0 |
| C=C(CO/C=C/Cc1ccccc1)C1CCC1 | 0.3 |

C11H13F3N4O3S

| isomer | ΔH relative to the lowest isomer listed (kcal/mol) |
| --- | --- |
| CCN(C)/C(=C/c1cncc(C=O)n1)S(=O)(=O)NC(F)(F)F | 0.0 |
| CCN(C)/C(=C\c1cncc(C=O)n1)S(=O)(=O)NC(F)(F)F | 0.9 |